# Isomers of C11H12F2N4O2, calculated (gas phase, 298.15 K, ±3 kJ/mol)

isomer: enthalpy above the lowest of these (kJ/mol)
C#CO[C@@H](Cc1nn[nH]n1)C(F)(F)/C=C(\C)C(C)=O: 93
Cc1ccc(C(F)F)c(N(C)COc2nnon2)c1: 0